**Bond dissociation enthalpies of C=CC(OCC=CF)Oc1ccccc1, calculated (gas phase, 298.15 K, ±3 kJ/mol)**

{"bond": "C-F", "radicals_formed": "[CH]=CCOC(C=C)Oc1ccccc1 + fluorine atom, [F]", "bond_dissociation_enthalpy_kj_per_mol": 520}
{"bond": "C-H", "radicals_formed": "C=CC(OCC=CF)Oc1cc[c]cc1 + hydrogen atom, [H]", "bond_dissociation_enthalpy_kj_per_mol": 475}
{"bond": "C-H", "radicals_formed": "C=CC(OCC=[C]F)Oc1ccccc1 + hydrogen atom, [H]", "bond_dissociation_enthalpy_kj_per_mol": 473}
{"bond": "C-H", "radicals_formed": "C=CC(OCC=CF)Oc1[c]cccc1 + hydrogen atom, [H]", "bond_dissociation_enthalpy_kj_per_mol": 472}
{"bond": "C-H", "radicals_formed": "C=CC(OCC=CF)Oc1c[c]ccc1 + hydrogen atom, [H]", "bond_dissociation_enthalpy_kj_per_mol": 471}
{"bond": "C-H", "radicals_formed": "C=CC(OC[C]=CF)Oc1ccccc1 + hydrogen atom, [H]", "bond_dissociation_enthalpy_kj_per_mol": 471}
{"bond": "C-H", "radicals_formed": "[CH]=CC(OCC=CF)Oc1ccccc1 + hydrogen atom, [H]", "bond_dissociation_enthalpy_kj_per_mol": 469}
{"bond": "C-H", "radicals_formed": "C=[C]C(OCC=CF)Oc1ccccc1 + hydrogen atom, [H]", "bond_dissociation_enthalpy_kj_per_mol": 464}
{"bond": "C-C", "radicals_formed": "[CH2]OC(C=C)Oc1ccccc1 + [CH]=CF", "bond_dissociation_enthalpy_kj_per_mol": 426}
{"bond": "C-O", "radicals_formed": "C=CC([O])OCC=CF + phenyl radical, [c]1ccccc1", "bond_dissociation_enthalpy_kj_per_mol": 421}
{"bond": "C-C", "radicals_formed": "vinyl radical, [CH]=C + FC=CCO[CH]Oc1ccccc1", "bond_dissociation_enthalpy_kj_per_mol": 412}
{"bond": "C-H", "radicals_formed": "C=C[C](OCC=CF)Oc1ccccc1 + hydrogen atom, [H]", "bond_dissociation_enthalpy_kj_per_mol": 350}
{"bond": "C-H", "radicals_formed": "C=CC(O[CH]C=CF)Oc1ccccc1 + hydrogen atom, [H]", "bond_dissociation_enthalpy_kj_per_mol": 349}
{"bond": "C-O", "radicals_formed": "C=C[CH]Oc1ccccc1 + [O]CC=CF", "bond_dissociation_enthalpy_kj_per_mol": 314}
{"bond": "C-O", "radicals_formed": "C=CC([O])Oc1ccccc1 + [CH2]C=CF", "bond_dissociation_enthalpy_kj_per_mol": 298}
{"bond": "C-O", "radicals_formed": "C=C[CH]OCC=CF + phenoxy radical, [O]c1ccccc1", "bond_dissociation_enthalpy_kj_per_mol": 228}